Computed positions (Å), relaxed molecules. Atoms in the order of the SMILES, hydrogens last

O1: at (-1.434, 0.622, -1.426)
C2: at (-2.535, 0.228, -0.635)
C3: at (-2.359, 0.528, 0.838)
O4: at (-1.500, -0.387, 1.520)
C5: at (-0.153, -0.177, 1.382)
O6: at (0.322, -0.863, 0.212)
C7: at (1.673, -1.136, 0.244)
O8: at (2.476, 0.049, 0.137)
C9: at (2.757, 0.448, -1.116)
F10: at (1.663, 0.673, -1.844)
F11: at (3.456, 1.563, -1.047)
F12: at (3.479, -0.463, -1.780)
H13: at (-0.689, 0.057, -1.194)
H14: at (-3.390, 0.802, -0.994)
H15: at (-2.763, -0.834, -0.760)
H16: at (-3.318, 0.441, 1.346)
H17: at (-1.981, 1.547, 0.962)
H18: at (0.085, 0.886, 1.286)
H19: at (0.347, -0.610, 2.250)
H20: at (1.893, -1.810, -0.578)
H21: at (1.972, -1.566, 1.199)

SMILES: OCCOCOCOC(F)(F)F

C1: at (0.386, -2.120, 1.804)
C2: at (0.747, -2.488, 0.372)
C3: at (1.403, -1.350, -0.374)
O4: at (0.486, -0.259, -0.423)
C5: at (0.910, 0.817, -1.148)
C6: at (0.369, 2.022, -0.977)
C7: at (-0.694, 2.345, 0.036)
C8: at (-2.096, 1.930, -0.400)
O9: at (-2.303, 0.530, -0.337)
H10: at (-0.048, -2.971, 2.325)
H11: at (1.271, -1.803, 2.357)
H12: at (-0.335, -1.306, 1.825)
H13: at (1.438, -3.332, 0.359)
H14: at (-0.146, -2.795, -0.175)
H15: at (2.315, -1.025, 0.136)
H16: at (1.662, -1.646, -1.394)
H17: at (1.675, 0.613, -1.888)
H18: at (0.711, 2.802, -1.644)
H19: at (-0.473, 1.848, 0.982)
H20: at (-0.694, 3.420, 0.220)
H21: at (-2.289, 2.299, -1.413)
H22: at (-2.833, 2.381, 0.265)
H23: at (-1.465, 0.090, -0.507)

SMILES: CCCO/C=C\CCO

C1: at (0.353, 0.950, -1.767)
C2: at (-0.179, -0.310, -1.099)
C3: at (-0.305, -0.233, 0.421)
N4: at (-0.827, -1.491, 0.894)
O5: at (-1.151, 0.880, 0.688)
C6: at (1.063, -0.007, 1.052)
Cl7: at (0.930, 0.143, 2.833)
H8: at (1.395, 1.137, -1.513)
H9: at (-0.231, 1.819, -1.473)
H10: at (0.298, 0.850, -2.849)
H11: at (0.444, -1.171, -1.337)
H12: at (-1.180, -0.526, -1.475)
H13: at (-1.758, -1.630, 0.522)
H14: at (-0.895, -1.493, 1.904)
H15: at (-1.174, 1.004, 1.642)
H16: at (1.497, 0.922, 0.704)
H17: at (1.722, -0.846, 0.853)

SMILES: CC[C@](N)(O)CCl

C1: at (0.330, -1.204, -2.174)
C2: at (-0.226, -0.124, -1.627)
C3: at (-0.434, 0.002, -0.166)
O4: at (-1.789, 0.375, 0.071)
C5: at (-2.236, 0.157, 1.321)
N6: at (-1.518, -0.352, 2.231)
S7: at (0.629, 1.369, 0.511)
C8: at (2.107, 0.357, 0.627)
O9: at (0.850, 2.333, -0.593)
H10: at (0.504, -1.265, -3.237)
H11: at (0.619, -2.054, -1.571)
H12: at (-0.507, 0.733, -2.225)
H13: at (-0.192, -0.906, 0.383)
H14: at (-3.271, 0.473, 1.401)
H15: at (-2.053, -0.436, 3.087)
H16: at (2.309, -0.093, -0.343)
H17: at (1.962, -0.396, 1.400)
H18: at (2.914, 1.031, 0.904)

SMILES: C=C[C@H](OC=N)[S@@](C)=O

C1: at (-0.972, 2.846, -0.963)
O2: at (-1.114, 1.423, -1.083)
C3: at (-0.576, 0.725, -0.081)
O4: at (-0.033, 1.231, 0.872)
C5: at (-0.723, -0.758, -0.295)
C6: at (-0.227, -1.553, 0.902)
N7: at (1.185, -1.364, 1.192)
N8: at (2.069, -1.816, 0.235)
O9: at (1.694, -2.719, -0.496)
O10: at (3.171, -1.296, 0.233)
H11: at (-1.460, 3.260, -1.837)
H12: at (0.080, 3.117, -0.945)
H13: at (-1.449, 3.196, -0.052)
H14: at (-0.176, -1.034, -1.198)
H15: at (-1.773, -0.979, -0.492)
H16: at (-0.403, -2.613, 0.751)
H17: at (-0.745, -1.242, 1.806)
H18: at (1.452, -0.424, 1.451)

SMILES: COC(=O)CCN[N+](=O)[O-]

C1: at (-1.910, 0.414, -1.011)
C2: at (-2.169, -0.082, 0.381)
O3: at (-2.442, -1.231, 0.634)
C4: at (-2.097, 0.974, 1.473)
C5: at (-1.820, 0.390, 2.831)
O6: at (-2.570, 0.416, 3.761)
O7: at (-0.593, -0.185, 3.020)
N8: at (0.194, -0.203, 1.843)
C9: at (1.282, -0.804, 2.110)
O10: at (2.230, -0.998, 1.185)
C11: at (1.924, -0.611, -0.124)
C12: at (1.321, -1.529, -0.967)
C13: at (1.097, -1.173, -2.292)
C14: at (1.468, 0.086, -2.752)
C15: at (2.066, 0.995, -1.886)
C16: at (2.300, 0.649, -0.559)
H17: at (-0.857, 0.688, -1.092)
H18: at (-2.142, -0.362, -1.735)
H19: at (-2.501, 1.308, -1.212)
H20: at (-3.065, 1.469, 1.537)
H21: at (-1.341, 1.714, 1.218)
H22: at (1.538, -1.204, 3.081)
H23: at (1.036, -2.499, -0.586)
H24: at (0.630, -1.881, -2.962)
H25: at (1.293, 0.358, -3.783)
H26: at (2.357, 1.973, -2.242)
H27: at (2.772, 1.335, 0.130)

SMILES: CC(=O)CC(=O)O/N=C/Oc1ccccc1